Reaction enthalpies from bond strengths (computed, gas phase, 298.15 K, bond dissociation enthalpies in kcal/mol, from a machine-learned potential, ±0.6 kcal/mol):

CC(=O)OC(C)(C)C + O -> CC(=O)O + CC(C)(C)O; broken C-O in CC(=O)OC(C)(C)C 99.0, O-H in O 118.6; formed C-O in CC(=O)O 109.3, O-H in CC(C)(C)O 106.5; ΔH 217.6 - 215.8 = 1.8 kcal/mol

COC(=O)CN=CCC(C)C + OO -> O + COC(=O)CN=C(O)CC(C)C; broken H-C in COC(=O)CN=CCC(C)C 97.1, O-O in OO 50.1; formed H-O in O 118.6, C-O in COC(=O)CN=C(O)CC(C)C 107.5; ΔH 147.2 - 226.1 = -78.9 kcal/mol

COC(=O)C(N)Cc1ccccc1 + O -> Oc1ccccc1 + COC(=O)C(C)N; broken C-C in COC(=O)C(N)Cc1ccccc1 104.4, O-H in O 118.6; formed C-O in Oc1ccccc1 111.3, C-H in COC(=O)C(C)N 102.4; ΔH 223.0 - 213.7 = 9.3 kcal/mol